Computed electron affinities of radicals (gas phase, 298.15 K, ±1.9 kJ/mol):

radical	anion	electron affinity (kJ/mol)
[CH2]C(=O)n1ncnn1	[CH2-]C(=O)n1ncnn1	266